Computed reaction enthalpies from bond strengths (gas phase, 298.15 K, bond dissociation enthalpies in kcal/mol, from a machine-learned potential, ±0.4 kcal/mol)

O=[N+]([O-])CP + CCl → C + O=[N+]([O-])CPCl: ΔH -19.6 kcal/mol
  broken: H-P in O=[N+]([O-])CP 83.2, C-Cl in CCl 83.6
  formed: H-C in C 104.7, P-Cl in O=[N+]([O-])CPCl 81.7

COCC(=O)CCl + Br → COCC(=O)Br + CCl: ΔH -2.0 kcal/mol
  broken: C-C in COCC(=O)CCl 79.2, Br-H in Br 87.2
  formed: C-Br in COCC(=O)Br 69.3, C-H in CCl 99.1